## Conformers of C=C/C=C(\C(=O)O)C(=O)c1ccncc1, computed (gas phase, atoms numbered as in the SMILES, hydrogens last, from a machine-learned potential, ±0.4 kJ/mol)

conformer: shape, energy above the lowest (kJ/mol)
- 1: C1-C2-C3-C4 -179°; C3-C4-C5-O6 -27°; C4-C5-O7-H20 3°; C3-C4-C8-O9 -149°; C4-C8-C10-C11 -148°; hydrogen bond O7-H···O9 1.72 Å, 0.00
- 2: C1-C2-C3-C4 180°; C3-C4-C5-O6 32°; C4-C5-O7-H20 -180°; C3-C4-C8-O9 36°; C4-C8-C10-C11 24°, 8.72
- 3: C1-C2-C3-C4 -179°; C3-C4-C5-O6 149°; C4-C5-O7-H20 178°; C3-C4-C8-O9 -34°; C4-C8-C10-C11 157°, 12.97